Conformers of COC[C@H]1NC(=O)[C@H]1CC(=O)O (calculated, gas phase, atoms numbered as in the SMILES, hydrogens last, from a machine-learned potential, ±0.004 eV)

conformer: shape | energy above the lowest (eV)
1: C1-O2-C3-C4 179°; O2-C3-C4-N5 -47°; C6-C8-C9-C10 174°; C8-C9-C10-O11 -9°; C9-C10-O12-H23 179° | 0.000
2: C1-O2-C3-C4 176°; O2-C3-C4-N5 -169°; C6-C8-C9-C10 -176°; C8-C9-C10-O11 29°; C9-C10-O12-H23 -177° | 0.001
3: C1-O2-C3-C4 -179°; O2-C3-C4-N5 67°; C6-C8-C9-C10 -79°; C8-C9-C10-O11 -133°; C9-C10-O12-H23 -1°; hydrogen bond O12-H···O7 1.79 Å | 0.005
4: C1-O2-C3-C4 -179°; O2-C3-C4-N5 68°; C6-C8-C9-C10 174°; C8-C9-C10-O11 -112°; C9-C10-O12-H23 -179° | 0.026
5: C1-O2-C3-C4 180°; O2-C3-C4-N5 -176°; C6-C8-C9-C10 -79°; C8-C9-C10-O11 -135°; C9-C10-O12-H23 0°; hydrogen bond O12-H···O7 1.80 Å | 0.042